Reaction energies (computed, isolated molecules, 298.15 K, ±2 to 5 kJ/mol)

reaction	ΔH (kJ/mol)	ΔG (kJ/mol)	log10 K
CC(=O)NC(c1nnns1)[Si](C)(C)C + ClCl = C[Si](C)(C)C(NC(=O)CCl)c1nnns1 + Cl	-110.9	-107.6	18.8
CC(=O)NC(c1nnns1)[Si](C)(C)C + ClCl = CC(=O)NC(Cl)(c1nnns1)[Si](C)(C)C + Cl	-113.6	-111.4	19.5
CC(=O)NC(c1nnns1)[Si](C)(C)C + O = CC(=O)O + C[Si](C)(C)C(N)c1nnns1	24.6	16.2	-2.8
CC(=O)NC(c1nnns1)[Si](C)(C)C + C = CC(=O)NC[Si](C)(C)C + Cc1nnns1	27.6	10.2	-1.8
N#CCC=Cc1cccc(C#N)c1 + ClCl = N#CCC=Cc1cc(Cl)cc(C#N)c1 + Cl	-116.7	-114.8	20.1
N#CCC=Cc1cccc(C#N)c1 + ClCl = N#CCC=Cc1cc(C#N)ccc1Cl + Cl	-116.5	-113.6	19.9
N#CCC=Cc1cccc(C#N)c1 + Br = N#CCC(Br)Cc1cccc(C#N)c1	-62.7	-13.8	2.4
N#CCC=Cc1cccc(C#N)c1 + Cl = N#CCCC(Cl)c1cccc(C#N)c1	-53.6	-6.2	1.1
N#CCC=Cc1cccc(C#N)c1 + O = N#CCC=Cc1cccc(C(N)=O)c1	-75.5	-27.5	4.8
N#CCC=Cc1cccc(C#N)c1 + O = N#CCCC(O)c1cccc(C#N)c1	-40.5	8.2	-1.4
N#CCC=Cc1cccc(C#N)c1 + O[N+](=O)[O-] = N#CCC=Cc1cccc(C#N)c1[N+](=O)[O-] + O	-85.3	-79.2	13.9
N#CCC=Cc1cccc(C#N)c1 + C = C=Cc1cccc(C#N)c1 + CCC#N	15.9	6.4	-1.1
CC(=O)NCOC(=O)C(N)CN + O = CC(=O)O + NCOC(=O)C(N)CN	11.6	5.8	-1.0
CC(=O)NCOC(=O)C(N)CN + C = CC + NCC(N)C(=O)OCNC=O	38.8	38.5	-6.7
CC(=O)NCOC(=O)C(N)CN + C = CC(=O)NCOC(=O)CN + CCN	23.4	12.1	-2.1
CC(=O)NCOC(=O)C(N)CN + O = CC(=O)NCO + NCC(N)C(=O)O	-3.4	-7.9	1.4
CC(=O)NCOC(=O)C(N)CN + ClCl = CC(=O)NCOC(=O)C(N)C(N)Cl + Cl	-131.0	-125.9	22.1
CC(=O)NCOC(=O)C(N)CN + ClCl = CC(=O)NC(Cl)OC(=O)C(N)CN + Cl	-116.8	-115.5	20.2
NCc1ccc2nc(S)[nH]c2c1 + C = CN + Cc1ccc2nc(S)[nH]c2c1	19.0	8.8	-1.5
NCc1ccc2nc(S)[nH]c2c1 + ClCl = NCc1ccc2nc(S)[nH]c2c1Cl + Cl	-126.3	-123.1	21.6
NCc1ccc2nc(S)[nH]c2c1 + ClCl = NCc1cc2[nH]c(S)nc2cc1Cl + Cl	-123.0	-119.2	20.9
NCc1ccc2nc(S)[nH]c2c1 + ClCl = NC(Cl)c1ccc2nc(S)[nH]c2c1 + Cl	-142.6	-138.0	24.2
NCc1ccc2nc(S)[nH]c2c1 + O[N+](=O)[O-] = NCc1cc2[nH]c(S)nc2cc1[N+](=O)[O-] + O	-120.7	-111.7	19.6
NCc1ccc2nc(S)[nH]c2c1 + O[N+](=O)[O-] = NCc1cc([N+](=O)[O-])c2nc(S)[nH]c2c1 + O	-111.3	-104.9	18.4
CC(C)(C)c1cccc(N)n1 + C = CC + CC(C)c1cccc(N)n1	17.5	10.6	-1.9
CC(C)(C)c1cccc(N)n1 + ClCl = CC(C)(C)c1cc(Cl)cc(N)n1 + Cl	-125.7	-123.4	21.6
CC(C)(C)c1cccc(N)n1 + O[N+](=O)[O-] = CC(C)(C)c1nc(N)ccc1[N+](=O)[O-] + O	-97.2	-91.5	16.0
CC(C)(C)c1cccc(N)n1 + ClCl = CC(C)(C)c1nc(N)ccc1Cl + Cl	-102.9	-100.5	17.6
CC(C)(C)c1cccc(N)n1 + O[N+](=O)[O-] = CC(C)(C)c1cc([N+](=O)[O-])cc(N)n1 + O	-124.3	-118.3	20.7
CC(C)(C)c1cccc(N)n1 + ClCl = CC(C)(CCl)c1cccc(N)n1 + Cl	-123.3	-120.6	21.1
NNCSc1c[nH]c(N=Cc2ccon2)n1 + ClCl = NNC(Cl)Sc1c[nH]c(N=Cc2ccon2)n1 + Cl	-120.3	-116.4	20.4
NNCSc1c[nH]c(N=Cc2ccon2)n1 + ClCl = NNCSc1nc(N=Cc2ccon2)[nH]c1Cl + Cl	-106.9	-103.8	18.2
NNCSc1c[nH]c(N=Cc2ccon2)n1 + O[N+](=O)[O-] = NNCSc1c[nH]c(N=Cc2cc([N+](=O)[O-])on2)n1 + O	-83.6	-76.3	13.4
NNCSc1c[nH]c(N=Cc2ccon2)n1 + OO = NNCS(=O)c1c[nH]c(N=Cc2ccon2)n1 + O	-195.0	-190.4	33.4
NNCSc1c[nH]c(N=Cc2ccon2)n1 + O[N+](=O)[O-] = NNCSc1nc(N=Cc2ccon2)[nH]c1[N+](=O)[O-] + O	-117.9	-110.0	19.3
NNCSc1c[nH]c(N=Cc2ccon2)n1 + [H][H] = NNCSc1c[nH]c(NCc2ccon2)n1	-85.1	-47.1	8.3
NNCSc1c[nH]c(N=Cc2ccon2)n1 + ClCl = NNCSc1c[nH]c(N=Cc2cc(Cl)on2)n1 + Cl	-99.2	-96.2	16.9
CC(O)CN[N+](=O)[O-] + C = CC(C)O + CN[N+](=O)[O-]	24.9	16.2	-2.8
CC(O)CN[N+](=O)[O-] = C=CCN[N+](=O)[O-] + O	62.3	16.6	-2.9
CC(O)CN[N+](=O)[O-] = CC(=O)CN[N+](=O)[O-] + [H][H]	66.5	28.7	-5.0
CC(O)CN[N+](=O)[O-] + ClCl = CC(O)C(Cl)N[N+](=O)[O-] + Cl	-127.9	-123.6	21.7
CC(O)CN[N+](=O)[O-] + C = CC + O=[N+]([O-])NCCO	29.9	26.0	-4.6
CC(O)CN[N+](=O)[O-] = CC=CN[N+](=O)[O-] + O	48.5	-0.5	0.1
CC(O)CN[N+](=O)[O-] + ClCl = O=[N+]([O-])NCC(O)CCl + Cl	-116.8	-114.1	20.0
O=C(O)C(O)C(=O)OCO + C = CC(=O)OCO + O=C(O)CO	-4.2	-18.2	3.2
O=C(O)C(O)C(=O)OCO + ClCl = O=C(O)C(O)(Cl)C(=O)OCO + Cl	-104.3	-102.0	17.9
O=C(O)C(O)C(=O)OCO + C = CC(=O)O + O=C(CO)OCO	-3.6	-17.6	3.1
O=C(O)C(O)C(=O)OCO = O=COC(=O)C(O)C(=O)O + [H][H]	68.4	26.4	-4.6
O=C(O)C(O)C(=O)OCO = O=C(CO)OCO + O=C=O	-41.7	-89.1	15.6
O=C(O)C(O)C(=O)OCO = O=C(O)C(=O)C(=O)OCO + [H][H]	118.7	78.8	-13.8
O=C(O)C(O)C(=O)OCO + CO = COC(=O)C(O)C(=O)OCO + O	-23.5	-20.6	3.6
O=C(O)C(O)C(=O)OCO + O = O=C(O)C(O)C(=O)O + OCO	-0.1	-2.5	0.4
O=C(NCc1ccccc1)Nc1ccc(F)cc1 + ClCl = O=C(NCc1ccc(Cl)cc1)Nc1ccc(F)cc1 + Cl	-122.2	-119.7	21.0
O=C(NCc1ccccc1)Nc1ccc(F)cc1 + O[N+](=O)[O-] = O=C(NCc1cccc([N+](=O)[O-])c1)Nc1ccc(F)cc1 + O	-127.6	-120.5	21.1
O=C(NCc1ccccc1)Nc1ccc(F)cc1 + C = CNC(=O)Nc1ccc(F)cc1 + Cc1ccccc1	19.2	1.5	-0.3
O=C(NCc1ccccc1)Nc1ccc(F)cc1 + ClCl = O=C(NCc1ccccc1)Nc1ccc(F)c(Cl)c1 + Cl	-112.5	-109.3	19.2
O=C(NCc1ccccc1)Nc1ccc(F)cc1 + O = Nc1ccc(F)cc1 + O=C(O)NCc1ccccc1	0.0	-10.5	1.8
O=C(NCc1ccccc1)Nc1ccc(F)cc1 + O = NCc1ccccc1 + O=C(O)Nc1ccc(F)cc1	16.5	5.1	-0.9
O=C(NCc1ccccc1)Nc1ccc(F)cc1 + ClCl = O=C(Nc1ccc(F)cc1)NC(Cl)c1ccccc1 + Cl	-125.4	-124.3	21.8
O=C(NCc1ccccc1)Nc1ccc(F)cc1 + O[N+](=O)[O-] = O=C(NCc1ccccc1)Nc1ccc(F)c([N+](=O)[O-])c1 + O	-100.9	-93.7	16.4
COc1cc2ccc(O)cc2o1 + ClCl = COc1cc2ccc(O)c(Cl)c2o1 + Cl	-120.2	-117.6	20.6
COc1cc2ccc(O)cc2o1 + O[N+](=O)[O-] = COc1cc2c([N+](=O)[O-])cc(O)cc2o1 + O	-132.2	-126.0	22.1
COc1cc2ccc(O)cc2o1 + ClCl = COc1cc2c(Cl)cc(O)cc2o1 + Cl	-124.1	-122.2	21.4
COc1cc2ccc(O)cc2o1 + ClCl = Oc1ccc2cc(OCCl)oc2c1 + Cl	-119.8	-116.6	20.4
COc1cc2ccc(O)cc2o1 + O[N+](=O)[O-] = COc1oc2cc(O)ccc2c1[N+](=O)[O-] + O	-112.4	-107.9	18.9
O=NC(Cc1ccco1)c1ccc(F)cc1 + C = CC(N=O)c1ccc(F)cc1 + Cc1ccco1	10.0	-2.6	0.4
O=NC(Cc1ccco1)c1ccc(F)cc1 + O[N+](=O)[O-] = O=NC(Cc1occc1[N+](=O)[O-])c1ccc(F)cc1 + O	-120.3	-111.8	19.6
O=NC(Cc1ccco1)c1ccc(F)cc1 + ClCl = O=NC(Cl)(Cc1ccco1)c1ccc(F)cc1 + Cl	-113.2	-109.3	19.2
O=NC(Cc1ccco1)c1ccc(F)cc1 + ClCl = O=NC(Cc1occc1Cl)c1ccc(F)cc1 + Cl	-113.2	-109.4	19.2
O=NC(Cc1ccco1)c1ccc(F)cc1 + C = CCc1ccco1 + O=NCc1ccc(F)cc1	23.5	9.8	-1.7
O=NC(Cc1ccco1)c1ccc(F)cc1 + ClCl = O=NC(c1ccc(F)cc1)C(Cl)c1ccco1 + Cl	-114.4	-111.8	19.6
O=NC(Cc1ccco1)c1ccc(F)cc1 + O[N+](=O)[O-] = O=NC(Cc1ccc([N+](=O)[O-])o1)c1ccc(F)cc1 + O	-109.4	-102.0	17.9
O=NC(Cc1ccco1)c1ccc(F)cc1 + ClCl = O=NC(Cc1ccco1)c1ccc(F)c(Cl)c1 + Cl	-111.1	-107.8	18.9
CN(Cc1ccccc1)C(=O)CC=O + ClCl = CN(Cc1cccc(Cl)c1)C(=O)CC=O + Cl	-123.1	-120.0	21.0
CN(Cc1ccccc1)C(=O)CC=O + O[N+](=O)[O-] = CN(Cc1ccc([N+](=O)[O-])cc1)C(=O)CC=O + O	-126.8	-120.1	21.0
CN(Cc1ccccc1)C(=O)CC=O + C = CC(=O)N(C)Cc1ccccc1 + CC=O	3.8	-7.1	1.2
CN(Cc1ccccc1)C(=O)CC=O + O[N+](=O)[O-] = CN(Cc1ccccc1[N+](=O)[O-])C(=O)CC=O + O	-114.5	-105.2	18.4
CN(Cc1ccccc1)C(=O)CC=O + NO = CN(Cc1ccccc1)C(=O)CC=NO + O	-56.9	-48.3	8.5
CN(Cc1ccccc1)C(=O)CC=O + ClCl = CN(Cc1ccccc1)C(=O)C(Cl)C=O + Cl	-105.4	-101.7	17.8
CN(Cc1ccccc1)C(=O)CC=O + O = CN(Cc1ccccc1)C(=O)CC(O)O	-48.9	3.1	-0.5
CN(Cc1ccccc1)C(=O)CC=O + ClCl = O=CCC(=O)N(CCl)Cc1ccccc1 + Cl	-128.8	-124.6	21.8